## Conformers (computed, isolated molecules, atoms numbered as in the SMILES, hydrogens last, ±0.004 eV)

### COC(=O)COCOCC(F)F

{"conformer": "1", "shape": "C1-O2-C3-O4 0°; O2-C3-C5-O6 174°; C3-C5-O6-C7 76°; C5-O6-C7-O8 68°; O6-C7-O8-C9 73°", "energy_above_the_lowest_ev": 0.000}
{"conformer": "2", "shape": "C1-O2-C3-O4 -2°; O2-C3-C5-O6 168°; C3-C5-O6-C7 156°; C5-O6-C7-O8 -67°; O6-C7-O8-C9 -69°", "energy_above_the_lowest_ev": 0.011}
{"conformer": "3", "shape": "C1-O2-C3-O4 1°; O2-C3-C5-O6 -171°; C3-C5-O6-C7 92°; C5-O6-C7-O8 -63°; O6-C7-O8-C9 -73°", "energy_above_the_lowest_ev": 0.037}
{"conformer": "4", "shape": "C1-O2-C3-O4 1°; O2-C3-C5-O6 4°; C3-C5-O6-C7 -81°; C5-O6-C7-O8 -69°; O6-C7-O8-C9 -66°", "energy_above_the_lowest_ev": 0.063}
{"conformer": "5", "shape": "C1-O2-C3-O4 0°; O2-C3-C5-O6 174°; C3-C5-O6-C7 78°; C5-O6-C7-O8 70°; O6-C7-O8-C9 54°", "energy_above_the_lowest_ev": 0.096}

### COC(=O)COCOCC1CCC1

{"conformer": "1", "shape": "C1-O2-C3-O4 0°; O2-C3-C5-O6 177°; C3-C5-O6-C7 76°; C5-O6-C7-O8 66°; O6-C7-O8-C9 69°", "energy_above_the_lowest_ev": 0.000}
{"conformer": "2", "shape": "C1-O2-C3-O4 0°; O2-C3-C5-O6 -3°; C3-C5-O6-C7 81°; C5-O6-C7-O8 66°; O6-C7-O8-C9 69°", "energy_above_the_lowest_ev": 0.056}
{"conformer": "3", "shape": "C1-O2-C3-O4 0°; O2-C3-C5-O6 -174°; C3-C5-O6-C7 -77°; C5-O6-C7-O8 -67°; O6-C7-O8-C9 -68°", "energy_above_the_lowest_ev": 0.056}
{"conformer": "4", "shape": "C1-O2-C3-O4 -1°; O2-C3-C5-O6 170°; C3-C5-O6-C7 155°; C5-O6-C7-O8 -65°; O6-C7-O8-C9 -71°", "energy_above_the_lowest_ev": 0.061}
{"conformer": "5", "shape": "C1-O2-C3-O4 0°; O2-C3-C5-O6 -174°; C3-C5-O6-C7 -78°; C5-O6-C7-O8 -66°; O6-C7-O8-C9 -71°", "energy_above_the_lowest_ev": 0.061}